## Isomers of C9H16N2O (computed, gas phase, 298.15 K, machine-learned potential, ±0.2 kcal/mol)

isomer: relative enthalpy (kcal/mol)
C1CO[C@H]2[C@H](C1)C[C@H]1NCN[C@H]21: 16.0
C1CO[C@H]2[C@@H](C1)C[C@H]1NCN[C@H]21: 15.2
C1CO[C@H]2[C@H](C1)C[C@H]1NCN[C@@H]21: 0.5
C1CO[C@H]2[C@H](C1)C[C@@H]1NCN[C@H]21: 0.0